Reaction thermochemistry (calculated, isolated molecules, 298.15 K, ±0.6 kcal/mol)

reaction: ΔH (kcal/mol)
C#CCCCS(C)(=O)=O + C ⇌ C#C + CCCCS(C)(=O)=O: 7.1
C#CCCCc1ccccc1 + O[N+](=O)[O-] ⇌ C#CCCCc1cccc([N+](=O)[O-])c1 + O: -31.0
C(CC1CC1)CC1CC1 + [H][H] ⇌ CC(C)CCCC1CC1: -37.3